## Calculated enthalpies of isomers (isolated molecules, 298.15 K, machine-learned potential, ±1 kJ/mol)

### C9H11NS

| isomer | enthalpy above the lowest of these (kJ/mol) |
| --- | --- |
| CSC/C=C\c1ccncc1 | 9 |
| CSC/C=C/c1ccncc1 | 0 |

### C9H6F3N3

| isomer | enthalpy above the lowest of these (kJ/mol) |
| --- | --- |
| [N-]=[N+]=N/C=C/c1ccc(C(F)(F)F)cc1 | 0 |
| [N-]=[N+]=N/C=C\c1ccc(C(F)(F)F)cc1 | 0 |

### C11H19NO

| isomer | enthalpy above the lowest of these (kJ/mol) |
| --- | --- |
| C=C(CO/C=C\C1CCC1)N(C)C | 0 |
| C=C(CO/C=C/C1CCC1)N(C)C | 0 |

### C4H5N3OS

| isomer | enthalpy above the lowest of these (kJ/mol) |
| --- | --- |
| OC/C=C/c1nnns1 | 253 |
| O=CNCc1cnns1 | 134 |
| CC(=O)Nc1cnsn1 | 19 |
| NC(=O)Nc1ccns1 | 0 |